# Electron affinities of radicals (computed, gas phase, 298.15 K, from a machine-learned potential, ±0.6 kcal/mol)

| radical | anion | electron affinity (kcal/mol) |
| --- | --- | --- |
| N[C](C(=O)OC[N+](=O)[O-])c1ccccc1 | N[C-](C(=O)OC[N+](=O)[O-])c1ccccc1 | 44.2 |
| [NH]C(C(=O)OC[N+](=O)[O-])c1ccccc1 | [NH-]C(C(=O)OC[N+](=O)[O-])c1ccccc1 | 45.2 |